Bond lengths and angles (calculated, gas phase, atoms numbered as in the SMILES, hydrogens last):

CC(=O)Nc1ccc(C(F)(F)F)c(C(C)(C)C)n1:

{"bond": "C1-C2", "length_angstrom": 1.508}
{"bond": "C2=O3", "length_angstrom": 1.214}
{"bond": "C2-N4", "length_angstrom": 1.374}
{"bond": "N4-C5", "length_angstrom": 1.394}
{"bond": "C5:C6", "length_angstrom": 1.389}
{"bond": "C6:C7", "length_angstrom": 1.380}
{"bond": "C7:C8", "length_angstrom": 1.395}
{"bond": "C8-C9", "length_angstrom": 1.507}
{"bond": "C9-F10", "length_angstrom": 1.340}
{"bond": "C9-F11", "length_angstrom": 1.340}
{"bond": "C9-F12", "length_angstrom": 1.339}
{"bond": "C8:C13", "length_angstrom": 1.413}
{"bond": "C13-C14", "length_angstrom": 1.538}
{"bond": "C14-C15", "length_angstrom": 1.535}
{"bond": "C14-C16", "length_angstrom": 1.533}
{"bond": "C14-C17", "length_angstrom": 1.534}
{"bond": "C13:N18", "length_angstrom": 1.337}
{"bond": "N18:C5", "length_angstrom": 1.330}

{"angle": "C1-C2-O3", "value_degrees": 122.3}
{"angle": "C1-C2-N4", "value_degrees": 114.1}
{"angle": "O3-C2-N4", "value_degrees": 123.5}
{"angle": "C2-N4-C5", "value_degrees": 128.4}
{"angle": "N4-C5-C6", "value_degrees": 124.2}
{"angle": "N4-C5-N18", "value_degrees": 112.6}
{"angle": "C6-C5-N18", "value_degrees": 123.2}
{"angle": "C5-C6-C7", "value_degrees": 115.9}
{"angle": "C6-C7-C8", "value_degrees": 121.8}
{"angle": "C7-C8-C9", "value_degrees": 115.4}
{"angle": "C7-C8-C13", "value_degrees": 118.3}
{"angle": "C9-C8-C13", "value_degrees": 126.3}
{"angle": "C8-C9-F10", "value_degrees": 111.3}
{"angle": "C8-C9-F11", "value_degrees": 112.6}

CC(=O)Nc1ccc([C@H](F)Oc2cncnn2)cc1C(C)=O:

{"bond": "C1-C2", "length_angstrom": 1.509}
{"bond": "C2=O3", "length_angstrom": 1.214}
{"bond": "C2-N4", "length_angstrom": 1.377}
{"bond": "N4-C5", "length_angstrom": 1.387}
{"bond": "C5:C6", "length_angstrom": 1.404}
{"bond": "C6:C7", "length_angstrom": 1.382}
{"bond": "C7:C8", "length_angstrom": 1.394}
{"bond": "C8-C9", "length_angstrom": 1.495}
{"bond": "C9-F10", "length_angstrom": 1.360}
{"bond": "C9-O11", "length_angstrom": 1.429}
{"bond": "O11-C12", "length_angstrom": 1.339}
{"bond": "C12:C13", "length_angstrom": 1.411}
{"bond": "C13:N14", "length_angstrom": 1.309}
{"bond": "N14:C15", "length_angstrom": 1.352}
{"bond": "C15:N16", "length_angstrom": 1.316}
{"bond": "N16:N17", "length_angstrom": 1.346}
{"bond": "C8:C18", "length_angstrom": 1.382}
{"bond": "C18:C19", "length_angstrom": 1.399}
{"bond": "C19-C20", "length_angstrom": 1.485}
{"bond": "C20-C21", "length_angstrom": 1.508}
{"bond": "C20=O22", "length_angstrom": 1.226}
{"bond": "C19:C5", "length_angstrom": 1.418}
{"bond": "N17:C12", "length_angstrom": 1.314}

{"angle": "C1-C2-O3", "value_degrees": 122.4}
{"angle": "C1-C2-N4", "value_degrees": 113.0}
{"angle": "O3-C2-N4", "value_degrees": 124.6}
{"angle": "C2-N4-C5", "value_degrees": 128.7}
{"angle": "N4-C5-C6", "value_degrees": 122.0}
{"angle": "N4-C5-C19", "value_degrees": 118.7}
{"angle": "C6-C5-C19", "value_degrees": 119.3}
{"angle": "C5-C6-C7", "value_degrees": 120.4}
{"angle": "C6-C7-C8", "value_degrees": 120.8}
{"angle": "C7-C8-C9", "value_degrees": 120.7}
{"angle": "C7-C8-C18", "value_degrees": 119.1}
{"angle": "C9-C8-C18", "value_degrees": 120.1}
{"angle": "C8-C9-F10", "value_degrees": 110.8}
{"angle": "C8-C9-O11", "value_degrees": 111.7}

CC(=O)Nc1ccc(/C=N/c2nnc[nH]2)cc1:

{"bond": "C1-C2", "length_angstrom": 1.510}
{"bond": "C2=O3", "length_angstrom": 1.213}
{"bond": "C2-N4", "length_angstrom": 1.375}
{"bond": "N4-C5", "length_angstrom": 1.400}
{"bond": "C5:C6", "length_angstrom": 1.395}
{"bond": "C6:C7", "length_angstrom": 1.390}
{"bond": "C7:C8", "length_angstrom": 1.393}
{"bond": "C8-C9", "length_angstrom": 1.455}
{"bond": "C9=N10", "length_angstrom": 1.284}
{"bond": "N10-C11", "length_angstrom": 1.386}
{"bond": "C11:N12", "length_angstrom": 1.311}
{"bond": "N12:N13", "length_angstrom": 1.380}
{"bond": "N13:C14", "length_angstrom": 1.307}
{"bond": "C14:N15", "length_angstrom": 1.359}
{"bond": "C8:C16", "length_angstrom": 1.400}
{"bond": "C16:C17", "length_angstrom": 1.379}
{"bond": "C17:C5", "length_angstrom": 1.403}
{"bond": "N15:C11", "length_angstrom": 1.361}

{"angle": "C1-C2-O3", "value_degrees": 122.5}
{"angle": "C1-C2-N4", "value_degrees": 113.7}
{"angle": "O3-C2-N4", "value_degrees": 123.8}
{"angle": "C2-N4-C5", "value_degrees": 128.7}
{"angle": "N4-C5-C6", "value_degrees": 123.5}
{"angle": "N4-C5-C17", "value_degrees": 116.8}
{"angle": "C6-C5-C17", "value_degrees": 119.7}
{"angle": "C5-C6-C7", "value_degrees": 118.9}
{"angle": "C6-C7-C8", "value_degrees": 121.8}
{"angle": "C7-C8-C9", "value_degrees": 119.3}
{"angle": "C7-C8-C16", "value_degrees": 118.8}
{"angle": "C9-C8-C16", "value_degrees": 121.9}
{"angle": "C8-C9-N10", "value_degrees": 121.9}
{"angle": "C9-N10-C11", "value_degrees": 116.4}